**Enthalpies of homolysis, computed (isolated molecules, 298.15 K, ±0.03 eV)**

CN(C)c1ccnc(-c2cccs2)n1

bond: radicals formed; enthalpy of homolysis (eV)
- C-N: [CH3] + C[N]c1ccnc(-c2cccs2)n1; 3.428
- C-H: [CH2]N(C)c1ccnc(-c2cccs2)n1 + [H]; 3.965
- C-N: C[N]C + [c]1ccnc(-c2cccs2)n1; 4.312
- C-H: CN(C)c1c[c]nc(-c2cccs2)n1 + [H]; 4.634
- C-H: CN(C)c1[c]cnc(-c2cccs2)n1 + [H]; 4.901
- C-H: CN(C)c1ccnc(-c2c[c]cs2)n1 + [H]; 5.000
- C-H: CN(C)c1ccnc(-c2[c]ccs2)n1 + [H]; 5.059
- C-H: CN(C)c1ccnc(-c2cc[c]s2)n1 + [H]; 5.083
- C-C: CN(C)c1ccn[c]n1 + [c]1cccs1; 5.314

O=Cc1cccc(S(=O)(=O)NCS)c1

- C-S: [CH2]NS(=O)(=O)c1cccc(C=O)c1 + [SH]; 2.998
- N-S: O=Cc1cccc([S](=O)=O)c1 + [NH]CS; 3.160
- C-S: O=Cc1c[c]ccc1 + O=[S](=O)NCS; 3.662
- C-N: [NH]S(=O)(=O)c1cccc(C=O)c1 + [CH2]S; 3.696
- S-H: O=Cc1cccc(S(=O)(=O)NC[S])c1 + [H]; 3.809
- C-H: O=[C]c1cccc(S(=O)(=O)NCS)c1 + [H]; 3.935
- C-H: O=Cc1cccc(S(=O)(=O)N[CH]S)c1 + [H]; 3.984
- C-C: [CH]=O + O=S(=O)(NCS)c1c[c]ccc1; 4.239
- N-H: O=Cc1cccc(S(=O)(=O)[N]CS)c1 + [H]; 4.360
- C-H: O=Cc1c[c]cc(S(=O)(=O)NCS)c1 + [H]; 4.920
- C-H: O=Cc1[c]ccc(S(=O)(=O)NCS)c1 + [H]; 4.947
- C-H: O=Cc1cc[c]c(S(=O)(=O)NCS)c1 + [H]; 4.960
- C-H: O=Cc1[c]c(S(=O)(=O)NCS)ccc1 + [H]; 4.962

C=CCC(=O)C=CCCc1ccccc1

- C-C: [CH2]C=CC(=O)CC=C + [CH2]c1ccccc1; 2.633
- C-C: [CH2]C=C + O=[C]C=CCCc1ccccc1; 2.970
- C-H: C=C[CH]C(=O)C=CCCc1ccccc1 + [H]; 3.482
- C-H: C=CCC(=O)C=C[CH]Cc1ccccc1 + [H]; 3.646
- C-H: C=CCC(=O)C=CC[CH]c1ccccc1 + [H]; 3.866
- C-C: [CH]=C + [CH2]C(=O)C=CCCc1ccccc1; 4.131
- C-C: C=CC[C]=O + [CH]=CCCc1ccccc1; 4.212
- C-C: [CH]=CC(=O)CC=C + [CH2]Cc1ccccc1; 4.435
- C-C: [CH2]CC=CC(=O)CC=C + [c]1ccccc1; 4.498
- C-H: C=CCC(=O)C=[C]CCc1ccccc1 + [H]; 4.646
- C-H: C=CCC(=O)[C]=CCCc1ccccc1 + [H]; 4.662
- C-H: C=[C]CC(=O)C=CCCc1ccccc1 + [H]; 4.704
- C-H: [CH]=CCC(=O)C=CCCc1ccccc1 + [H]; 4.835
- C-H: C=CCC(=O)C=CCCc1c[c]ccc1 + [H]; 4.873
- C-H: C=CCC(=O)C=CCCc1[c]cccc1 + [H]; 4.875
- C-H: C=CCC(=O)C=CCCc1cc[c]cc1 + [H]; 4.888

OCCC1CCCCC2CCC12

- C-C: [CH2]CO + [CH]1CCCCC2CCC12; 3.736
- C-C: [CH2]O + [CH2]C1CCCCC2CCC12; 3.755
- C-O: [OH] + [CH2]CC1CCCCC2CCC12; 4.085
- C-H: O[CH]CC1CCCCC2CCC12 + [H]; 4.108
- C-H: OCC[C]1CCCCC2CCC12 + [H]; 4.169
- C-H: OCCC1CCCC[C]2CCC21 + [H]; 4.185
- C-H: OCCC1CC[CH]CC2CCC21 + [H]; 4.202
- C-H: OCCC1CCCCC2CC[C]12 + [H]; 4.205
- C-H: OCCC1CCC[CH]C2CCC21 + [H]; 4.229
- C-H: OCCC1[CH]CCCC2CCC12 + [H]; 4.244
- C-H: OCCC1C[CH]CCC2CCC12 + [H]; 4.245
- C-H: OCCC1CCCCC2C[CH]C21 + [H]; 4.319
- C-H: OCCC1CCCCC2[CH]CC21 + [H]; 4.358
- C-H: OC[CH]C1CCCCC2CCC12 + [H]; 4.381
- O-H: [O]CCC1CCCCC2CCC12 + [H]; 4.559